Bond dissociation enthalpies, computed (gas phase, 298.15 K, ±1.9 kJ/mol)

**Oc1cccnc1Cl**

bond	radicals formed	bond dissociation enthalpy (kJ/mol)
O-H	[O]c1cccnc1Cl + hydrogen atom, [H]	380
C-Cl	Oc1[c]nccc1 + chlorine atom, [Cl]	392
C-H	Oc1cc[c]nc1Cl + hydrogen atom, [H]	459
C-H	Oc1c[c]cnc1Cl + hydrogen atom, [H]	477
C-O	hydroxyl radical, [OH] + Clc1[c]cccn1	480
C-H	Oc1[c]ccnc1Cl + hydrogen atom, [H]	480

**Oc1ncccc1S**

bond	radicals formed	bond dissociation enthalpy (kJ/mol)
S-H	Oc1ncccc1[S] + hydrogen atom, [H]	333
O-H	[O]c1ncccc1S + hydrogen atom, [H]	376
C-S	Oc1[c]cccn1 + sulfanyl radical, [SH]	377
C-H	Oc1n[c]ccc1S + hydrogen atom, [H]	458
C-H	Oc1ncc[c]c1S + hydrogen atom, [H]	474
C-H	Oc1nc[c]cc1S + hydrogen atom, [H]	479
C-O	hydroxyl radical, [OH] + Sc1[c]nccc1	483

**2-mercaptopyridine, Sc1ccccn1**

bond	radicals formed	bond dissociation enthalpy (kJ/mol)
C-S	sulfanyl radical, [SH] + [c]1ccccn1	355
S-H	[S]c1ccccn1 + hydrogen atom, [H]	361
C-H	Sc1ccc[c]n1 + hydrogen atom, [H]	451
C-H	Sc1c[c]ccn1 + hydrogen atom, [H]	469
C-H	Sc1[c]cccn1 + hydrogen atom, [H]	475
C-H	Sc1cc[c]cn1 + hydrogen atom, [H]	478

**3-mercaptopyridine, Sc1cccnc1**

bond	radicals formed	bond dissociation enthalpy (kJ/mol)
S-H	[S]c1cccnc1 + hydrogen atom, [H]	338
C-S	sulfanyl radical, [SH] + [c]1cccnc1	367
C-H	Sc1[c]nccc1 + hydrogen atom, [H]	448
C-H	Sc1cc[c]nc1 + hydrogen atom, [H]	452
C-H	Sc1[c]ccnc1 + hydrogen atom, [H]	471
C-H	Sc1c[c]cnc1 + hydrogen atom, [H]	473